## Isomers, calculated (isolated molecules, 298.15 K)

### C18H34N4 (±0.3 kcal/mol)

isomer,ΔH relative to the lowest isomer listed (kcal/mol)
C1CCN(CCN2CC[C@H]3CCCN[C@]34NCCC[C@@H]24)CC1,0.0
C1CCN(CCN2CC[C@H]3CCCN[C@@]34NCCC[C@@H]24)CC1,6.2

### C17H31NO3S3 (±1 kcal/mol)

isomer,ΔH relative to the lowest isomer listed (kcal/mol)
CS[C@H]1CC[C@H]2S[C@@H](S(=O)(=O)NC3CCCCC3)OC[C@@]2(C)CC1,0.0
CO[C@H]1CCSCSC[C@H]1S(=O)(=O)NC1CC[C@H]2CCC[C@@H]2CC1,10.2

### C16H16OS (±0.3 kcal/mol)

isomer,ΔH relative to the lowest isomer listed (kcal/mol)
C=CO[C@H](/C=C/Cc1ccccc1)c1cccs1,0.0
C=CO[C@H](/C=C\Cc1ccccc1)c1cccs1,1.5